**Calculated reaction enthalpies from bond strengths (gas phase, 298.15 K, bond dissociation enthalpies in kcal/mol, ±0.5 kcal/mol)**

BCc1ccccc1 + CCl (chloromethane) -> BCC + Clc1ccccc1 (chlorobenzene): ΔH 1.3 kcal/mol
  broken: C-C in BCc1ccccc1 94.7, C-Cl in CCl (chloromethane) 83.6
  formed: C-C in BCC 80.1, C-Cl in Clc1ccccc1 (chlorobenzene) 96.9